Effects of one substituent, calculated (isolated molecules, 298.15 K, machine-learned potential, ±0.6 kcal/mol):

**Bond dissociation enthalpy**

substituent,molecule,product,bond dissociation enthalpy (kcal/mol)
2-thienyl,CC(=O)COC(=O)OCc1cccs1,CC(=O)COC([O])=O + [CH2]c1cccs1,75.2
phenyl,CC(=O)COC(=O)OCc1ccccc1,CC(=O)COC([O])=O + [CH2]c1ccccc1,78.8
trimethylsilyl,CC(=O)COC(=O)OC[Si](C)(C)C,CC(=O)COC([O])=O + [CH2][Si](C)(C)C,85.9
dimethylamino,CC(=O)COC(=O)OCN(C)C,CC(=O)COC([O])=O + [CH2]N(C)C,87.3
bromo,CC(=O)COC(=O)OCBr,CC(=O)COC([O])=O + [CH2]Br,87.9
H,COC(=O)OCC(C)=O,[CH3] + CC(=O)COC([O])=O,89.1
methyl,CCOC(=O)OCC(C)=O,[CH2]C + CC(=O)COC([O])=O,91.3
ethyl,CCCOC(=O)OCC(C)=O,[CH2]CC + CC(=O)COC([O])=O,91.7

**Imine formation with methylamine with CN**

substituent,molecule,product,reaction enthalpy (kcal/mol)
H,CSC(=O)CC=O,CN=CCC(=O)SC + O,-5.9
vinyl,C=CC(=O)CC(=O)SC,C=CC(CC(=O)SC)=NC + O,-2.1
isopropenyl,C=C(C)C(=O)CC(=O)SC,C=C(C)C(CC(=O)SC)=NC + O,-1.5
2-furyl,CSC(=O)CC(=O)c1ccco1,CN=C(CC(=O)SC)c1ccco1 + O,-1.5
tert-butyl,CSC(=O)CC(=O)C(C)(C)C,CN=C(CC(=O)SC)C(C)(C)C + O,-1.1
methyl,CSC(=O)CC(C)=O,CN=C(C)CC(=O)SC + O,-0.9